# Enthalpies of isomers, calculated (isolated molecules, 298.15 K, machine-learned potential, ±1.7 kJ/mol)

## C8H16O2S

| isomer | ΔH relative to the lowest isomer listed (kJ/mol) |
| --- | --- |
| CC(C)CC(=O)SCCCO | 0 |
| COCC(=O)SCC(C)(C)C | 52 |
| CC(C)COC(=S)CCCO | 62 |
| CC(C)(CC1CC1)S(C)(=O)=O | 115 |
| C[S@@](=O)/C=C/OCC(C)(C)C | 169 |

## C20H26N2O

| isomer | ΔH relative to the lowest isomer listed (kJ/mol) |
| --- | --- |
| O=C(C[C@H]1C[C@@H](CC2CCCCC2)C1)c1nc2ccccc2[nH]1 | 0 |
| O=C(C[C@H]1C[C@H](CC2CCCCC2)C1)c1nc2ccccc2[nH]1 | 1 |